# Bonds broken and formed, calculated (gas phase, 298.15 K, bond dissociation enthalpies in kJ/mol, from a machine-learned potential, ±2 kJ/mol)

CC(C)(C)C=NOC(=O)CCN + Br -> CBr + CC(C)C=NOC(=O)CCN; broken C-C in CC(C)(C)C=NOC(=O)CCN 320, Br-H in Br 365; formed C-Br in CBr 294, C-H in CC(C)C=NOC(=O)CCN 360; ΔH 685 - 654 = 31 kJ/mol

CC(C#N)CCCl + [H][H] -> C#N + CCCCCl; broken C-C in CC(C#N)CCCl 502, H-H in [H][H] 435; formed C-H in C#N 528, C-H in CCCCCl 414; ΔH 937 - 942 = -5 kJ/mol